## Reaction energies, computed (isolated molecules, 298.15 K, ±3 kJ/mol)

reaction: type | ΔH (kJ/mol)
- O=C(O)c1ccc(CO)o1 + C = Cc1ccc(CO)o1 + O=CO: exchange of groups with methane | 26.7
- O=C(O)c1ccc(CO)o1 + ClCl = O=C(O)c1ccc(C(O)Cl)o1 + Cl: chlorination of a saturated carbon | -129.6